# Computed acidities of CC(C)(CF)C(N)=O (isolated molecules, 298.15 K, from a machine-learned potential, ±1.9 kJ/mol)

ion formed	atom	deprotonation enthalpy (kJ/mol)
CC(C)(CF)C([NH-])=O	N	1485.1